Conformers of C[C@H](c1nnc[nH]1)[C@H]1[C@@H]2CC[C@@H]([N+](=O)[O-])[C@@H](N)[C@@H]2CCN1CN (computed, gas phase, atoms numbered as in the SMILES, hydrogens last, from a machine-learned potential, ±0.4 kJ/mol)

conformer: shape, relative energy (kJ/mol)
1: C1-C2-C3-N4 -29°; C1-C2-C8-C9 86°; C11-C12-N13-O14 -80°; C12-C16-N17-H38 65°; C20-N21-C22-N23 128°; C2 on C8 equatorial; C10 on C9 equatorial; C16 on C18 axial; C22 on N21 equatorial; C8 on C9 axial; N13 on C12 axial; N17 on C16 equatorial; C19 on C18 equatorial; hydrogen bond N7-H···N23 2.07 Å, 0.0
2: C1-C2-C3-N4 143°; C1-C2-C8-C9 87°; C11-C12-N13-O14 167°; C12-C16-N17-H38 -169°; C20-N21-C22-N23 -74°; hydrogen bond N17-H···O14 2.24 Å, 12.2
3: C1-C2-C3-N4 -33°; C1-C2-C8-C9 81°; C11-C12-N13-O14 -104°; C12-C16-N17-H38 -162°; C20-N21-C22-N23 128°; hydrogen bond N7-H···N23 2.07 Å, 13.8
4: C1-C2-C3-N4 141°; C1-C2-C8-C9 87°; C11-C12-N13-O14 -170°; C12-C16-N17-H38 63°; C20-N21-C22-N23 -173°, 14.8
5: C1-C2-C3-N4 -77°; C1-C2-C8-C9 -163°; C11-C12-N13-O14 -66°; C12-C16-N17-H38 -159°; C20-N21-C22-N23 -75°; C2 on C8 equatorial; C10 on C9 equatorial; C16 on C18 axial; C22 on N21 axial; C8 on C9 axial; N13 on C12 axial; N17 on C16 equatorial; C19 on C18 equatorial; hydrogen bond N17-H···O15 2.30 Å, 17.4